Effects of one substituent, computed (isolated molecules, 298.15 K, from a machine-learned potential, ±2 kJ/mol):

Addition of hydrogen cyanide to the carbonyl group with C#N

{"substituent": "dimethylphosphoryl", "molecule": "CC(=O)CP(C)(C)=O", "product": "CC(O)(C#N)CP(C)(C)=O", "reaction_enthalpy_kj_per_mol": -55}
{"substituent": "vinyl", "molecule": "C=CCC(C)=O", "product": "C=CCC(C)(O)C#N", "reaction_enthalpy_kj_per_mol": -54}
{"substituent": "propynyl", "molecule": "CC#CCC(C)=O", "product": "CC#CCC(C)(O)C#N", "reaction_enthalpy_kj_per_mol": -52}
{"substituent": "methylsulfinyl", "molecule": "CC(=O)CS(C)=O", "product": "CS(=O)CC(C)(O)C#N", "reaction_enthalpy_kj_per_mol": -50}
{"substituent": "fluoro", "molecule": "CC(=O)CF", "product": "CC(O)(C#N)CF", "reaction_enthalpy_kj_per_mol": -49}

Bond dissociation enthalpy

{"substituent": "mercapto", "molecule": "CN(CS)C(=O)CC(N)=O", "product": "CN(CS)C(=O)[CH]C(N)=O + [H]", "bond_dissociation_enthalpy_kj_per_mol": 390}
{"substituent": "methylthio", "molecule": "CSCN(C)C(=O)CC(N)=O", "product": "CSCN(C)C(=O)[CH]C(N)=O + [H]", "bond_dissociation_enthalpy_kj_per_mol": 390}
{"substituent": "amino", "molecule": "CN(CN)C(=O)CC(N)=O", "product": "CN(CN)C(=O)[CH]C(N)=O + [H]", "bond_dissociation_enthalpy_kj_per_mol": 392}
{"substituent": "vinyl", "molecule": "C=CCN(C)C(=O)CC(N)=O", "product": "C=CCN(C)C(=O)[CH]C(N)=O + [H]", "bond_dissociation_enthalpy_kj_per_mol": 393}
{"substituent": "methoxycarbonyl", "molecule": "COC(=O)CN(C)C(=O)CC(N)=O", "product": "COC(=O)CN(C)C(=O)[CH]C(N)=O + [H]", "bond_dissociation_enthalpy_kj_per_mol": 395}

Deprotonation enthalpy

{"substituent": "nitro", "molecule": "CC(C[N+](=O)[O-])N(C)C", "product": "CC([CH-][N+](=O)[O-])N(C)C", "deprotonation_enthalpy_kj_per_mol": 1482}
{"substituent": "acetyl", "molecule": "CC(=O)CC(C)N(C)C", "product": "CC(=O)[CH-]C(C)N(C)C", "deprotonation_enthalpy_kj_per_mol": 1512}
{"substituent": "methylsulfonyl", "molecule": "CC(CS(C)(=O)=O)N(C)C", "product": "CC([CH-]S(C)(=O)=O)N(C)C", "deprotonation_enthalpy_kj_per_mol": 1530}
{"substituent": "methoxycarbonyl", "molecule": "COC(=O)CC(C)N(C)C", "product": "COC(=O)[CH-]C(C)N(C)C", "deprotonation_enthalpy_kj_per_mol": 1538}
{"substituent": "cyano", "molecule": "CC(CC#N)N(C)C", "product": "CC([CH-]C#N)N(C)C", "deprotonation_enthalpy_kj_per_mol": 1547}